**Computed bond lengths and angles (isolated molecules, atoms numbered as in the SMILES, hydrogens last)**

**FC(F)(F)c1ncncc1S**

{"bond": "F1-C2", "length_angstrom": 1.317}
{"bond": "C2-F3", "length_angstrom": 1.341}
{"bond": "C2-F4", "length_angstrom": 1.343}
{"bond": "C2-C5", "length_angstrom": 1.516}
{"bond": "C5:N6", "length_angstrom": 1.329}
{"bond": "N6:C7", "length_angstrom": 1.328}
{"bond": "C7:N8", "length_angstrom": 1.334}
{"bond": "N8:C9", "length_angstrom": 1.326}
{"bond": "C9:C10", "length_angstrom": 1.400}
{"bond": "C10-S11", "length_angstrom": 1.755}
{"bond": "C10:C5", "length_angstrom": 1.396}

{"angle": "F1-C2-F3", "value_degrees": 108.0}
{"angle": "F1-C2-F4", "value_degrees": 107.8}
{"angle": "F1-C2-C5", "value_degrees": 112.6}
{"angle": "F3-C2-F4", "value_degrees": 106.8}
{"angle": "F3-C2-C5", "value_degrees": 110.7}
{"angle": "F4-C2-C5", "value_degrees": 110.7}
{"angle": "C2-C5-N6", "value_degrees": 115.5}
{"angle": "C2-C5-C10", "value_degrees": 122.1}
{"angle": "N6-C5-C10", "value_degrees": 122.4}
{"angle": "C5-N6-C7", "value_degrees": 117.0}
{"angle": "N6-C7-N8", "value_degrees": 126.2}
{"angle": "C7-N8-C9", "value_degrees": 116.0}
{"angle": "N8-C9-C10", "value_degrees": 123.4}
{"angle": "C9-C10-S11", "value_degrees": 116.3}

**C=CC(=C)O**

{"bond": "C1=C2", "length_angstrom": 1.336}
{"bond": "C2-C3", "length_angstrom": 1.458}
{"bond": "C3=C4", "length_angstrom": 1.340}
{"bond": "C3-O5", "length_angstrom": 1.364}

{"angle": "C1-C2-C3", "value_degrees": 123.9}
{"angle": "C2-C3-C4", "value_degrees": 122.9}
{"angle": "C2-C3-O5", "value_degrees": 113.5}
{"angle": "C4-C3-O5", "value_degrees": 123.7}